Molecules relaxed and distorted, computed positions (Å). Atoms in the order of the SMILES, hydrogens last

C=C[C@H](CC)OC(=O)CCc1ccccc1

Relaxed:
| atom | x (Å) | y (Å) | z (Å) |
| --- | --- | --- | --- |
| C1 | 0.258 | -1.715 | 2.398 |
| C2 | 0.091 | -0.484 | 1.924 |
| C3 | 1.226 | 0.416 | 1.556 |
| C4 | 1.249 | 1.691 | 2.377 |
| C5 | 2.422 | 2.596 | 2.032 |
| O6 | 1.066 | 0.829 | 0.175 |
| C7 | 1.509 | -0.029 | -0.758 |
| O8 | 2.088 | -1.058 | -0.513 |
| C9 | 1.166 | 0.438 | -2.148 |
| C10 | 0.229 | -0.575 | -2.819 |
| C11 | -1.053 | -0.741 | -2.047 |
| C12 | -2.043 | 0.241 | -2.099 |
| C13 | -3.205 | 0.123 | -1.346 |
| C14 | -3.393 | -0.988 | -0.527 |
| C15 | -2.413 | -1.971 | -0.468 |
| C16 | -1.250 | -1.846 | -1.223 |
| H17 | -0.585 | -2.331 | 2.675 |
| H18 | 1.248 | -2.140 | 2.510 |
| H19 | -0.904 | -0.074 | 1.782 |
| H20 | 2.172 | -0.120 | 1.644 |
| H21 | 0.303 | 2.217 | 2.227 |
| H22 | 1.289 | 1.399 | 3.428 |
| H23 | 3.369 | 2.079 | 2.187 |
| H24 | 2.421 | 3.488 | 2.657 |
| H25 | 2.376 | 2.912 | 0.991 |
| H26 | 0.701 | 1.420 | -2.098 |
| H27 | 2.095 | 0.513 | -2.714 |
| H28 | 0.015 | -0.234 | -3.832 |
| H29 | 0.743 | -1.531 | -2.891 |
| H30 | -1.903 | 1.106 | -2.736 |
| H31 | -3.962 | 0.892 | -1.400 |
| H32 | -4.296 | -1.083 | 0.057 |
| H33 | -2.550 | -2.836 | 0.166 |
| H34 | -0.481 | -2.605 | -1.160 |

7.105 eV higher:
| atom | x (Å) | y (Å) | z (Å) |
| --- | --- | --- | --- |
| C1 | 0.252 | -1.674 | 2.396 |
| C2 | 0.069 | -0.489 | 2.032 |
| C3 | 1.178 | 0.359 | 1.602 |
| C4 | 1.212 | 1.738 | 2.399 |
| C5 | 2.365 | 2.643 | 2.017 |
| O6 | 1.134 | 0.808 | 0.215 |
| C7 | 1.586 | -0.098 | -0.709 |
| O8 | 2.194 | -1.026 | -0.547 |
| C9 | 1.156 | 0.609 | -2.137 |
| C10 | 0.177 | -0.687 | -2.835 |
| C11 | -1.103 | -0.628 | -2.123 |
| C12 | -2.111 | 0.187 | -2.084 |
| C13 | -3.219 | 0.178 | -1.307 |
| C14 | -3.474 | -0.904 | -0.464 |
| C15 | -2.428 | -1.982 | -0.390 |
| C16 | -1.355 | -2.118 | -1.233 |
| H17 | -0.617 | -2.372 | 2.672 |
| H18 | 1.267 | -2.230 | 2.519 |
| H19 | -0.885 | 0.025 | 1.769 |
| H20 | 2.160 | -0.111 | 1.672 |
| H21 | 0.394 | 2.297 | 2.221 |
| H22 | 1.321 | 1.410 | 3.447 |
| H23 | 3.352 | 2.023 | 2.059 |
| H24 | 2.360 | 3.473 | 2.651 |
| H25 | 2.224 | 2.859 | 1.021 |
| H26 | 0.776 | 1.395 | -2.154 |
| H27 | 2.095 | 0.431 | -2.681 |
| H28 | 0.192 | -0.288 | -3.692 |
| H29 | 0.668 | -1.496 | -2.785 |
| H30 | -1.932 | 1.104 | -2.631 |
| H31 | -3.986 | 0.881 | -1.446 |
| H32 | -4.372 | -1.106 | -0.023 |
| H33 | -2.575 | -2.865 | 0.189 |
| H34 | -0.477 | -2.662 | -1.037 |

CC(=O)O[C@H](C#N)COc1ccccc1

Relaxed:
| atom | x (Å) | y (Å) | z (Å) |
| --- | --- | --- | --- |
| C1 | -3.054 | 3.074 | -0.555 |
| C2 | -3.088 | 1.692 | 0.014 |
| O3 | -4.025 | 0.943 | 0.023 |
| O4 | -1.879 | 1.367 | 0.550 |
| C5 | -1.802 | 0.062 | 1.113 |
| C6 | -2.328 | 0.074 | 2.487 |
| N7 | -2.700 | 0.081 | 3.581 |
| C8 | -0.346 | -0.352 | 1.119 |
| O9 | 0.007 | -0.562 | -0.225 |
| C10 | 1.299 | -0.931 | -0.477 |
| C11 | 2.265 | -1.111 | 0.507 |
| C12 | 3.554 | -1.494 | 0.132 |
| C13 | 3.875 | -1.698 | -1.200 |
| C14 | 2.896 | -1.517 | -2.175 |
| C15 | 1.613 | -1.135 | -1.820 |
| H16 | -4.023 | 3.310 | -0.978 |
| H17 | -2.804 | 3.782 | 0.232 |
| H18 | -2.280 | 3.137 | -1.317 |
| H19 | -2.391 | -0.633 | 0.517 |
| H20 | -0.238 | -1.269 | 1.705 |
| H21 | 0.257 | 0.438 | 1.573 |
| H22 | 2.038 | -0.960 | 1.551 |
| H23 | 4.303 | -1.631 | 0.899 |
| H24 | 4.875 | -1.998 | -1.480 |
| H25 | 3.133 | -1.676 | -3.217 |
| H26 | 0.841 | -0.991 | -2.562 |

6.589 eV higher:
| atom | x (Å) | y (Å) | z (Å) |
| --- | --- | --- | --- |
| C1 | -3.080 | 3.250 | -0.552 |
| C2 | -2.888 | 1.678 | -0.009 |
| O3 | -4.058 | 0.895 | 0.070 |
| O4 | -1.842 | 1.376 | 0.675 |
| C5 | -1.863 | -0.023 | 1.173 |
| C6 | -2.335 | 0.157 | 2.568 |
| N7 | -2.754 | 0.106 | 3.665 |
| C8 | -0.305 | -0.424 | 1.047 |
| O9 | -0.131 | -0.542 | -0.195 |
| C10 | 1.273 | -0.839 | -0.439 |
| C11 | 2.225 | -1.174 | 0.475 |
| C12 | 3.579 | -1.441 | -0.011 |
| C13 | 3.975 | -1.624 | -1.293 |
| C14 | 2.957 | -1.468 | -2.238 |
| C15 | 1.622 | -1.168 | -1.869 |
| H16 | -4.035 | 3.345 | -1.189 |
| H17 | -2.849 | 3.707 | 0.233 |
| H18 | -2.162 | 3.109 | -1.385 |
| H19 | -2.345 | -0.834 | 0.614 |
| H20 | -0.315 | -1.241 | 1.798 |
| H21 | 0.251 | 0.409 | 1.386 |
| H22 | 2.024 | -1.003 | 1.635 |
| H23 | 4.330 | -1.578 | 0.951 |
| H24 | 4.765 | -2.147 | -1.460 |
| H25 | 3.076 | -1.593 | -3.168 |
| H26 | 0.709 | -0.898 | -2.530 |